Geometry, computed (isolated molecules, Å, at the energy minimum)

39
C16H16N2O4S
C 0.920 -0.519 -2.254
C -2.457 -1.979 -1.746
H 1.388 -3.446 2.322
O 0.415 -2.835 -2.513
C -1.901 1.334 0.967
C 0.773 -1.783 -2.999
H 1.309 2.800 -0.357
O 2.467 0.044 2.591
C 1.194 1.861 -0.876
C 1.872 -2.492 2.497
O 1.011 -1.512 1.905
H -1.102 -0.640 1.140
H -2.258 -3.038 -1.727
H 1.459 0.593 -4.012
S -2.913 -1.125 -3.149
C 0.526 0.761 1.332
H -1.908 -0.217 3.163
H 1.009 -1.716 -4.076
H 0.199 2.898 1.485
C 0.691 -0.479 -0.879
C 1.446 -0.250 2.026
H 0.575 2.095 3.013
H 1.857 2.385 1.842
H 0.412 -1.396 -0.381
H 2.852 -2.464 2.028
C -0.946 0.345 1.568
H 1.979 -2.301 3.561
C 0.807 2.126 1.952
N -2.350 -1.199 -0.705
C 0.820 0.714 -0.170
H -3.205 2.062 -0.490
O -1.124 0.305 2.983
C -2.608 1.221 -0.165
C -2.641 0.088 -1.091
H -2.004 2.256 1.527
C 1.285 0.635 -2.944
N -2.976 0.309 -2.349
H 1.706 2.731 -2.766
C 1.423 1.826 -2.248
SMILES: COC(=O)[C@@](C)(c1cccc(C=O)c1)[C@@H](O)/C=C\c1ncsn1

22
C7H12O3
H 0.203 0.222 1.932
C 0.551 3.082 1.632
O 0.524 -1.816 0.543
C -0.695 2.207 1.525
H -1.076 0.749 -0.789
H 0.269 4.089 1.931
C -0.497 -1.748 -1.612
H -1.356 2.625 0.765
O 1.350 -3.318 -1.728
C -0.114 -1.171 -0.271
O 1.217 3.218 0.392
H -1.216 2.228 2.485
H 1.604 -3.080 -0.831
H -0.046 -1.122 -2.387
C -0.326 0.803 1.183
C -0.550 0.222 -0.001
H -1.581 -1.652 -1.728
H 1.469 2.342 0.091
H 1.224 2.680 2.395
H -0.370 -3.564 -2.747
C -0.056 -3.190 -1.775
H -0.528 -3.807 -1.006
SMILES: O=C(/C=C/CCO)CCO

19
C6H6F3N3O
H -2.066 1.758 0.435
F 0.541 -3.549 -2.027
N -1.960 0.833 0.058
H 2.553 2.639 1.332
H 0.021 2.267 1.339
F 0.955 -1.436 -2.081
F -0.810 -2.202 -3.024
N -3.014 0.252 -0.539
C 2.111 1.764 1.808
H 2.047 1.977 2.875
H 1.167 -0.451 0.524
C -0.867 0.036 0.065
N -2.632 -0.929 -0.933
O -0.670 -2.258 -0.799
C -0.010 -2.354 -1.981
C 0.761 1.479 1.240
C 0.432 0.336 0.629
C -1.340 -1.083 -0.584
H 2.781 0.919 1.664
SMILES: C/C=C/c1[nH]nnc1OC(F)(F)F

28
C8H14FNO3S
C 1.913 1.943 0.395
H 0.843 -2.735 3.782
H -0.783 -1.212 -0.365
H 2.909 1.843 -0.034
C 1.743 1.126 1.681
H 1.689 2.997 0.539
H -1.844 -0.349 -3.895
H -1.452 -1.774 -2.921
C 1.022 -0.124 1.179
H -4.249 1.033 -1.585
H 1.720 -0.819 0.712
C -2.635 0.126 -1.369
H 2.086 -1.500 3.545
H 2.695 0.899 2.155
F -0.876 1.188 0.664
O -3.104 -0.676 -0.606
O 0.989 1.395 -0.565
H -0.886 1.109 -2.094
O -3.350 1.119 -1.928
C 1.319 -2.089 3.048
H 1.766 -2.705 2.271
C -1.205 0.093 -1.873
H 1.107 1.643 2.394
C 0.186 0.467 0.055
H -0.152 -0.749 -3.540
C -1.164 -0.748 -3.144
N -0.311 -0.468 -0.870
S 0.024 -1.035 2.368
SMILES: CS[C@@H]1CCO[C@@]1(F)N[C@@H](C)C(=O)O

28
C8H14FNO3S
C -0.401 2.427 -1.923
H 0.064 -1.521 0.764
H 0.147 -0.653 4.037
O 0.192 -1.071 3.168
C 0.835 1.563 -2.161
O -1.145 1.789 -0.866
C -0.924 -1.189 1.071
H 2.452 -0.134 0.738
H -0.311 -0.256 -2.290
H -1.049 2.461 -2.797
C -1.862 -2.387 1.159
H 1.684 1.943 -1.598
H 3.200 0.674 -0.661
N -1.427 -0.237 0.092
S 1.641 -1.045 -1.355
H -1.513 -3.095 1.909
C -0.825 -0.560 2.448
H 1.108 1.498 -3.211
H -2.198 0.290 0.489
C 2.849 -0.274 -0.262
H 3.685 -0.969 -0.233
H -0.163 3.441 -1.612
C 0.384 0.219 -1.597
C -0.478 0.679 -0.418
H -2.865 -2.059 1.430
O -1.593 0.257 2.882
F 0.417 1.093 0.605
H -1.905 -2.883 0.193
SMILES: CS[C@@H]1CCO[C@@]1(F)N[C@H](C)C(=O)O

28
C8H14FNO3S
C -2.291 2.051 0.396
H -0.045 -2.814 1.261
H -0.575 0.482 -0.966
H 1.558 -2.916 -0.975
O -2.224 -1.182 0.249
H -3.118 2.170 1.093
H -1.762 2.996 0.302
H 3.267 1.299 -1.899
C -1.323 0.977 0.881
C 1.567 -0.743 -0.732
H -0.042 -2.145 -1.040
C -2.097 -0.315 1.076
C 0.939 -2.121 -0.566
C 0.864 0.063 0.372
H 1.707 2.090 -1.557
H -2.693 1.779 -0.580
N -0.246 0.826 -0.072
C 2.247 1.447 -2.246
O 0.533 -0.856 1.376
C 0.792 -2.198 0.945
H 2.623 -0.769 -0.461
H -0.905 1.266 1.843
F 1.769 0.936 0.954
O -2.705 -0.356 2.275
H 1.707 -2.552 1.423
H -3.221 -1.172 2.295
S 1.407 -0.139 -2.414
H 2.267 1.897 -3.235
SMILES: CS[C@@H]1CCO[C@]1(F)N[C@@H](C)C(=O)O